Computed reaction thermochemistry (isolated molecules, 298.15 K, ±0.5 kcal/mol)

reaction: reaction enthalpy (kcal/mol)
CCC(C)(C)CCl + methane, C = ethane, CC + CCC(C)CCl: 4.8
CCC(C)(C)CCl + methane, C = ethane, CC + CC(C)(C)CCl: 1.8
CCC(C)(C)CCl + chlorine, ClCl = CCC(C)(CCl)CCl + hydrogen chloride, Cl: -28.7
CCC(C)(C)CCl + chlorine, ClCl = CCC(C)(C)C(Cl)Cl + hydrogen chloride, Cl: -26.6
CCC(C)(C)CCl + water, O = CCC(C)(C)CO + hydrogen chloride, Cl: 7.0